# Acidities (calculated, isolated molecules, 298.15 K, ±1.9 kJ/mol)

## COc1n[nH]cc1O

ion formed: atom | deprotonation enthalpy (kJ/mol)
- COc1n[n-]cc1O: N | 1481.7
- COc1n[nH]cc1[O-]: O | 1489.3

## COc1nc(N)ns1

- COc1nc([NH-])ns1: N | 1508.2

## COc1nc[nH]n1

- COc1nc[n-]n1: N | 1436.5